Conformers (computed, gas phase, atoms numbered as in the SMILES, hydrogens last, machine-learned potential, ±0.4 kJ/mol):

**N[C@](O)(Cc1cccs1)c1ccccc1**

conformer: shape | ΔE (kJ/mol)
1: H16-N1-C2-O3 64°; N1-C2-O3-H18 -64°; N1-C2-C4-C5 59°; C2-C4-C5-C6 -92°; N1-C2-C10-C11 -143° | 0.0
2: H16-N1-C2-O3 52°; N1-C2-O3-H18 -163°; N1-C2-C4-C5 176°; C2-C4-C5-C6 -90°; N1-C2-C10-C11 53° | 1.0
3: H16-N1-C2-O3 52°; N1-C2-O3-H18 -163°; N1-C2-C4-C5 178°; C2-C4-C5-C6 83°; N1-C2-C10-C11 50° | 2.3
4: H16-N1-C2-O3 55°; N1-C2-O3-H18 61°; N1-C2-C4-C5 55°; C2-C4-C5-C6 -103°; N1-C2-C10-C11 32° | 3.9
5: H16-N1-C2-O3 50°; N1-C2-O3-H18 73°; N1-C2-C4-C5 -175°; C2-C4-C5-C6 -75°; N1-C2-C10-C11 32° | 4.8

**N[C@](O)(Cl)CCF**

1: H8-N1-C2-O3 -79°; N1-C2-O3-H10 -39°; N1-C2-C5-C6 -66°; C2-C5-C6-F7 67° | 0.0
2: H8-N1-C2-O3 61°; N1-C2-O3-H10 167°; N1-C2-C5-C6 173°; C2-C5-C6-F7 60° | 1.0
3: H8-N1-C2-O3 46°; N1-C2-O3-H10 88°; N1-C2-C5-C6 -59°; C2-C5-C6-F7 -64° | 3.1
4: H8-N1-C2-O3 92°; N1-C2-O3-H10 -20°; N1-C2-C5-C6 -52°; C2-C5-C6-F7 78° | 5.6
5: H8-N1-C2-O3 67°; N1-C2-O3-H10 30°; N1-C2-C5-C6 -176°; C2-C5-C6-F7 175° | 8.4